## Conformers, calculated (isolated molecules, atoms numbered as in the SMILES, hydrogens last, from a machine-learned potential, ±0.1 kcal/mol)

### COC[Si](C)(C)[C@]12CC[C@H]1OC[C@H]1CCOCCC[C@@H]12

{"conformer": "1", "shape": "C1-O2-C3-Si4 -180°; O2-C3-Si4-C5 -179°; C3-Si4-C7-C8 70°; Si4 on C7 axial; C8 on C7 axial; C9 on C10 axial; C14 on C13 equatorial; C19 on C20 equatorial", "relative_energy_kcal_per_mol": 0.00}
{"conformer": "2", "shape": "C1-O2-C3-Si4 -172°; O2-C3-Si4-C5 -53°; C3-Si4-C7-C8 176°; Si4 on C7 axial; C8 on C7 axial; C9 on C10 axial; C14 on C13 equatorial; C19 on C20 equatorial", "relative_energy_kcal_per_mol": 0.53}
{"conformer": "3", "shape": "C1-O2-C3-Si4 180°; O2-C3-Si4-C5 56°; C3-Si4-C7-C8 -177°; Si4 on C7 axial; C8 on C7 axial; C9 on C10 axial; C14 on C13 equatorial; C19 on C20 equatorial", "relative_energy_kcal_per_mol": 0.76}
{"conformer": "4", "shape": "C1-O2-C3-Si4 -177°; O2-C3-Si4-C5 68°; C3-Si4-C7-C8 65°; Si4 on C7 axial; C8 on C7 axial; C9 on C10 axial; C14 on C13 equatorial; C19 on C20 equatorial", "relative_energy_kcal_per_mol": 0.91}

### COC[Si](C)(C)[C@]12CC[C@H]1OC[C@@H]1CCOCCC[C@H]12

{"conformer": "1", "shape": "C1-O2-C3-Si4 180°; O2-C3-Si4-C5 -50°; C3-Si4-C7-C8 43°", "relative_energy_kcal_per_mol": 0.00}
{"conformer": "2", "shape": "C1-O2-C3-Si4 -179°; O2-C3-Si4-C5 62°; C3-Si4-C7-C8 43°", "relative_energy_kcal_per_mol": 0.44}
{"conformer": "3", "shape": "C1-O2-C3-Si4 -179°; O2-C3-Si4-C5 -42°; C3-Si4-C7-C8 166°", "relative_energy_kcal_per_mol": 0.44}
{"conformer": "4", "shape": "C1-O2-C3-Si4 -172°; O2-C3-Si4-C5 -39°; C3-Si4-C7-C8 167°", "relative_energy_kcal_per_mol": 0.89}
{"conformer": "5", "shape": "C1-O2-C3-Si4 179°; O2-C3-Si4-C5 60°; C3-Si4-C7-C8 162°", "relative_energy_kcal_per_mol": 1.15}

### COC[Si](C)(C)[C@]12CC[C@H]1OC[C@@H]1CCOCCC[C@@H]12

{"conformer": "1", "shape": "C1-O2-C3-Si4 179°; O2-C3-Si4-C5 172°; C3-Si4-C7-C8 -62°; Si4 on C7 axial; C8 on C7 axial; C9 on C10 axial; C14 on C13 axial; C19 on C20 equatorial", "relative_energy_kcal_per_mol": 0.00}
{"conformer": "2", "shape": "C1-O2-C3-Si4 178°; O2-C3-Si4-C5 -69°; C3-Si4-C7-C8 -56°; Si4 on C7 axial; C8 on C7 axial; C9 on C10 axial; C14 on C13 axial; C19 on C20 equatorial", "relative_energy_kcal_per_mol": 0.03}
{"conformer": "3", "shape": "C1-O2-C3-Si4 -178°; O2-C3-Si4-C5 -52°; C3-Si4-C7-C8 62°; Si4 on C7 axial; C8 on C7 axial; C9 on C10 axial; C14 on C13 axial; C19 on C20 equatorial", "relative_energy_kcal_per_mol": 0.06}
{"conformer": "4", "shape": "C1-O2-C3-Si4 179°; O2-C3-Si4-C5 -165°; C3-Si4-C7-C8 61°; Si4 on C7 axial; C8 on C7 axial; C9 on C10 axial; C14 on C13 axial; C19 on C20 equatorial", "relative_energy_kcal_per_mol": 0.06}
{"conformer": "5", "shape": "C1-O2-C3-Si4 -178°; O2-C3-Si4-C5 -159°; C3-Si4-C7-C8 165°; Si4 on C7 axial; C8 on C7 axial; C9 on C10 axial; C14 on C13 axial; C19 on C20 equatorial", "relative_energy_kcal_per_mol": 2.16}

### NC[C@H](CC=O)c1cccs1

{"conformer": "1", "shape": "H12-N1-C2-C3 -66°; N1-C2-C3-C4 -49°; C2-C3-C4-C5 77°; C3-C4-C5-O6 40°; C2-C3-C7-C8 -118°", "relative_energy_kcal_per_mol": 0.00}
{"conformer": "2", "shape": "H12-N1-C2-C3 -55°; N1-C2-C3-C4 -177°; C2-C3-C4-C5 74°; C3-C4-C5-O6 6°; C2-C3-C7-C8 -115°", "relative_energy_kcal_per_mol": 0.10}
{"conformer": "3", "shape": "H12-N1-C2-C3 -61°; N1-C2-C3-C4 -175°; C2-C3-C4-C5 166°; C3-C4-C5-O6 -12°; C2-C3-C7-C8 -125°", "relative_energy_kcal_per_mol": 0.51}
{"conformer": "4", "shape": "H12-N1-C2-C3 -64°; N1-C2-C3-C4 -174°; C2-C3-C4-C5 66°; C3-C4-C5-O6 -126°; C2-C3-C7-C8 -108°", "relative_energy_kcal_per_mol": 0.87}
{"conformer": "5", "shape": "H12-N1-C2-C3 59°; N1-C2-C3-C4 -179°; C2-C3-C4-C5 165°; C3-C4-C5-O6 -12°; C2-C3-C7-C8 58°", "relative_energy_kcal_per_mol": 1.03}

### COC(=O)OB(O)c1cccc(NC(=O)c2ccccc2)c1

{"conformer": "1", "shape": "C1-O2-C3-O4 0°; O2-C3-O5-B6 180°; C3-O5-B6-O7 0°; O5-B6-O7-H26 0°; O5-B6-C8-C9 -1°; hydrogen bond O7-H···O4 1.87 Å", "relative_energy_kcal_per_mol": 0.00}
{"conformer": "2", "shape": "C1-O2-C3-O4 0°; O2-C3-O5-B6 -178°; C3-O5-B6-O7 0°; O5-B6-O7-H26 -1°; O5-B6-C8-C9 -178°; hydrogen bond O7-H···O4 1.87 Å", "relative_energy_kcal_per_mol": 0.17}
{"conformer": "3", "shape": "C1-O2-C3-O4 0°; O2-C3-O5-B6 -179°; C3-O5-B6-O7 1°; O5-B6-O7-H26 -1°; O5-B6-C8-C9 -177°; hydrogen bond O7-H···O4 1.87 Å", "relative_energy_kcal_per_mol": 0.97}
{"conformer": "4", "shape": "C1-O2-C3-O4 180°; O2-C3-O5-B6 179°; C3-O5-B6-O7 1°; O5-B6-O7-H26 0°; O5-B6-C8-C9 -1°; hydrogen bond O7-H···O4 1.84 Å", "relative_energy_kcal_per_mol": 2.95}

### CC(C)(C)c1cc2ccc(C(N)=O)cc2o1

{"conformer": "1", "shape": "C1-C2-C5-C6 -119°; C9-C10-C11-N12 18°; C10-C11-N12-H29 171°", "relative_energy_kcal_per_mol": 0.00}
{"conformer": "2", "shape": "C1-C2-C5-C6 -120°; C9-C10-C11-N12 161°; C10-C11-N12-H29 -171°", "relative_energy_kcal_per_mol": 0.22}